Computed enthalpies of homolysis (gas phase, 298.15 K, from a machine-learned potential, ±0.5 kcal/mol)

C=Cc1csc(CO)n1

bond  radicals formed           enthalpy of homolysis (kcal/mol)
C-H   C=Cc1csc([CH]O)n1 + [H]   79.3
C-O   [CH2]c1nc(C=C)cs1 + [OH]  80.9
C-C   C=Cc1cs[c]n1 + [CH2]O     100.2
O-H   C=Cc1csc(C[O])n1 + [H]    106.0
C-H   C=[C]c1csc(CO)n1 + [H]    110.5
C-H   [CH]=Cc1csc(CO)n1 + [H]   112.6
C-H   C=Cc1[c]sc(CO)n1 + [H]    118.7
C-C   [CH]=C + OCc1n[c]cs1      120.3

C=Cc1csc(F)n1

bond  radicals formed         enthalpy of homolysis (kcal/mol)
C-H   C=[C]c1csc(F)n1 + [H]   110.7
C-H   [CH]=Cc1csc(F)n1 + [H]  112.7
C-H   C=Cc1[c]sc(F)n1 + [H]   118.8
C-C   [CH]=C + Fc1n[c]cs1     120.7
C-F   C=Cc1cs[c]n1 + [F]      123.0